Conformers, calculated (isolated molecules, atoms numbered as in the SMILES, hydrogens last, ±0.4 kJ/mol)

COB(O)[C@@H]1C[C@@H]2SC[C@H](SC)C[C@@H]2NC[C@H]1C(=O)O

| conformer | shape | energy above the lowest (kJ/mol) |
| --- | --- | --- |
| 1 | C1-O2-B3-O4 3°; O2-B3-O4-H24 -173°; O2-B3-C5-C6 155°; C9-C10-S11-C12 61°; C16-C17-C18-O19 20°; C6 on C7 equatorial; S11 on C10 axial; N15 on C14 axial; hydrogen bond O20-H···O2 1.80 Å | 0.0 |
| 2 | C1-O2-B3-O4 -2°; O2-B3-O4-H24 178°; O2-B3-C5-C6 88°; C9-C10-S11-C12 162°; C16-C17-C18-O19 -67° | 4.7 |
| 3 | C1-O2-B3-O4 5°; O2-B3-O4-H24 -5°; O2-B3-C5-C6 -93°; C9-C10-S11-C12 61°; C16-C17-C18-O19 120° | 6.0 |
| 4 | C1-O2-B3-O4 -2°; O2-B3-O4-H24 -1°; O2-B3-C5-C6 99°; C9-C10-S11-C12 -74°; C16-C17-C18-O19 -79° | 10.6 |
| 5 | C1-O2-B3-O4 0°; O2-B3-O4-H24 -1°; O2-B3-C5-C6 -84°; C9-C10-S11-C12 -73°; C16-C17-C18-O19 -70° | 12.4 |

COB(O)[C@@H]1CC[C@@H](S(C)(=O)=O)[C@@](S)(Sc2nncn2B(O)O)C1

| conformer | shape | energy above the lowest (kJ/mol) |
| --- | --- | --- |
| 1 | C1-O2-B3-O4 -2°; O2-B3-O4-H28 1°; O2-B3-C5-C6 131°; C7-C8-S9-C10 36°; C8-C13-S14-H38 -145°; B3 on C5 equatorial; S9 on C8 equatorial; S14 on C13 equatorial; S15 on C13 axial; hydrogen bond O22-H···O11 1.97 Å | 0.0 |
| 2 | C1-O2-B3-O4 -1°; O2-B3-O4-H28 1°; O2-B3-C5-C6 156°; C7-C8-S9-C10 50°; C8-C13-S14-H38 49°; B3 on C5 equatorial; S9 on C8 equatorial; S14 on C13 equatorial; S15 on C13 axial | 6.0 |
| 3 | C1-O2-B3-O4 2°; O2-B3-O4-H28 0°; O2-B3-C5-C6 -155°; C7-C8-S9-C10 179°; C8-C13-S14-H38 172°; B3 on C5 equatorial; S9 on C8 equatorial; S14 on C13 equatorial; S15 on C13 axial | 7.4 |
| 4 | C1-O2-B3-O4 -1°; O2-B3-O4-H28 0°; O2-B3-C5-C6 179°; C7-C8-S9-C10 -177°; C8-C13-S14-H38 95°; B3 on C5 equatorial; S9 on C8 equatorial; S14 on C13 equatorial; S15 on C13 axial | 7.9 |
| 5 | C1-O2-B3-O4 -4°; O2-B3-O4-H28 4°; O2-B3-C5-C6 -9°; C7-C8-S9-C10 -142°; C8-C13-S14-H38 61°; B3 on C5 axial; S9 on C8 axial; S14 on C13 axial; S15 on C13 equatorial; hydrogen bond O22-H···O11 2.02 Å | 20.2 |

COB(O)[C@@H]1CC[C@H](S(C)(=O)=O)[C@@](S)(Sc2nncn2B(O)O)C1

| conformer | shape | energy above the lowest (kJ/mol) |
| --- | --- | --- |
| 1 | C1-O2-B3-O4 -1°; O2-B3-O4-H28 1°; O2-B3-C5-C6 45°; C7-C8-S9-C10 47°; C8-C13-S14-H38 52° | 0.0 |
| 2 | C1-O2-B3-O4 0°; O2-B3-O4-H28 179°; O2-B3-C5-C6 -14°; C7-C8-S9-C10 47°; C8-C13-S14-H38 179°; B3 on C5 equatorial; S9 on C8 axial; S14 on C13 equatorial; S15 on C13 axial | 8.8 |
| 3 | C1-O2-B3-O4 -1°; O2-B3-O4-H28 -179°; O2-B3-C5-C6 162°; C7-C8-S9-C10 -90°; C8-C13-S14-H38 24°; B3 on C5 equatorial; S9 on C8 axial; S14 on C13 equatorial; S15 on C13 axial | 10.8 |
| 4 | C1-O2-B3-O4 0°; O2-B3-O4-H28 -178°; O2-B3-C5-C6 40°; C7-C8-S9-C10 -46°; C8-C13-S14-H38 -99° | 22.9 |

COB(O)[C@@H]1CC[C@H](S(C)(=O)=O)[C@](S)(Sc2nncn2B(O)O)C1

| conformer | shape | energy above the lowest (kJ/mol) |
| --- | --- | --- |
| 1 | C1-O2-B3-O4 -3°; O2-B3-O4-H28 164°; O2-B3-C5-C6 -21°; C7-C8-S9-C10 88°; C8-C13-S14-H38 141°; B3 on C5 axial; S9 on C8 equatorial; S14 on C13 equatorial; S15 on C13 axial; hydrogen bond O4-H···N17 1.93 Å; hydrogen bond O23-H···O12 2.04 Å | 0.0 |
| 2 | C1-O2-B3-O4 -1°; O2-B3-O4-H28 -180°; O2-B3-C5-C6 -92°; C7-C8-S9-C10 61°; C8-C13-S14-H38 -57°; hydrogen bond O4-H···N17 1.89 Å | 32.2 |
| 3 | C1-O2-B3-O4 1°; O2-B3-O4-H28 177°; O2-B3-C5-C6 -23°; C7-C8-S9-C10 76°; C8-C13-S14-H38 -52° | 42.0 |
| 4 | C1-O2-B3-O4 179°; O2-B3-O4-H28 -1°; O2-B3-C5-C6 -169°; C7-C8-S9-C10 177°; C8-C13-S14-H38 170° | 54.0 |
| 5 | C1-O2-B3-O4 -1°; O2-B3-O4-H28 2°; O2-B3-C5-C6 5°; C7-C8-S9-C10 149°; C8-C13-S14-H38 88°; B3 on C5 equatorial; S9 on C8 axial; S14 on C13 axial; S15 on C13 equatorial | 57.2 |